Conformers of C=C/C=C(\CO)C(=O)CC, computed (isolated molecules, atoms numbered as in the SMILES, hydrogens last, ±0.4 kJ/mol)

conformer: shape, energy above the lowest (kJ/mol)
- 1: C1-C2-C3-C4 -179°; C3-C4-C5-O6 -116°; C4-C5-O6-H17 -65°; C3-C4-C7-O8 177°; C4-C7-C9-C10 -179°; hydrogen bond O6-H···O8 2.14 Å, 0.00
- 2: C1-C2-C3-C4 179°; C3-C4-C5-O6 117°; C4-C5-O6-H17 64°; C3-C4-C7-O8 -176°; C4-C7-C9-C10 80°; hydrogen bond O6-H···O8 2.11 Å, 3.83
- 3: C1-C2-C3-C4 -40°; C3-C4-C5-O6 100°; C4-C5-O6-H17 68°; C3-C4-C7-O8 -166°; C4-C7-C9-C10 176°, 11.49